Bonds broken and formed (calculated, gas phase, 298.15 K, bond dissociation enthalpies in kcal/mol, machine-learned potential, ±0.5 kcal/mol)

CC(=O)CC(O)C(F)F + ammonia (N) -> acetamide (CC(N)=O) + CC(O)C(F)F; broken C-C in CC(=O)CC(O)C(F)F 86.0, N-H in ammonia (N) 107.2; formed C-N in acetamide (CC(N)=O) 98.0, C-H in CC(O)C(F)F 103.2; ΔH 193.2 - 201.2 = -8.0 kcal/mol